Bond dissociation enthalpies (computed, gas phase, 298.15 K, from a machine-learned potential, ±2 kJ/mol)

**COC(F)Cl**

bond,radicals formed,bond dissociation enthalpy (kJ/mol)
C-F,CO[CH]Cl + fluorine atom ([F]),484
C-H,[CH2]OC(F)Cl + hydrogen atom ([H]),423
C-H,CO[C](F)Cl + hydrogen atom ([H]),415
C-O,methoxy radical (C[O]) + F[CH]Cl,397
C-O,methyl radical ([CH3]) + [O]C(F)Cl,372
C-Cl,CO[CH]F + chlorine atom ([Cl]),359

**C=CC(CC#N)CC(C=C)c1ccc(F)cc1**

bond,radicals formed,bond dissociation enthalpy (kJ/mol)
C-F,C=CC(CC#N)CC(C=C)c1cc[c]cc1 + fluorine atom ([F]),530
C-C,[CH2]C(C=C)CC(C=C)c1ccc(F)cc1 + [C]#N,510
C-H,C=CC(CC#N)CC(C=C)c1c[c]c(F)cc1 + hydrogen atom ([H]),481
C-H,C=CC(CC#N)CC(C=C)c1[c]cc(F)cc1 + hydrogen atom ([H]),473
C-H,[CH]=CC(CC#N)CC(C=C)c1ccc(F)cc1 + hydrogen atom ([H]),467
C-H,[CH]=CC(CC(C=C)CC#N)c1ccc(F)cc1 + hydrogen atom ([H]),466
C-H,C=[C]C(CC#N)CC(C=C)c1ccc(F)cc1 + hydrogen atom ([H]),453
C-H,C=[C]C(CC(C=C)CC#N)c1ccc(F)cc1 + hydrogen atom ([H]),451
C-C,vinyl radical ([CH]=C) + C=CC(C[CH]CC#N)c1ccc(F)cc1,421
C-H,C=CC([CH]C(C=C)c1ccc(F)cc1)CC#N + hydrogen atom ([H]),420
C-H,C=CC([CH]C#N)CC(C=C)c1ccc(F)cc1 + hydrogen atom ([H]),390
C-C,C=C[CH]CC(C=C)CC#N + Fc1cc[c]cc1,374
C-C,C=CC(CC#N)C[CH]c1ccc(F)cc1 + vinyl radical ([CH]=C),367
C-H,C=C[C](CC#N)CC(C=C)c1ccc(F)cc1 + hydrogen atom ([H]),354
C-H,C=C[C](CC(C=C)CC#N)c1ccc(F)cc1 + hydrogen atom ([H]),342
C-C,C=C[CH]CC#N + [CH2]C(C=C)c1ccc(F)cc1,326
C-C,C=C[CH]CC(C=C)c1ccc(F)cc1 + [CH2]C#N,293
C-C,[CH2]C(C=C)CC#N + C=C[CH]c1ccc(F)cc1,288

**C=Cc1cc(Br)cc(C=C)c1**

bond,radicals formed,bond dissociation enthalpy (kJ/mol)
C-C,vinyl radical ([CH]=C) + C=Cc1c[c]cc(Br)c1,485
C-H,C=Cc1[c]c(Br)cc(C=C)c1 + hydrogen atom ([H]),476
C-H,C=Cc1[c]c(C=C)cc(Br)c1 + hydrogen atom ([H]),470
C-H,[CH]=Cc1cc(Br)cc(C=C)c1 + hydrogen atom ([H]),464
C-H,C=[C]c1cc(Br)cc(C=C)c1 + hydrogen atom ([H]),432
C-Br,C=Cc1c[c]cc(C=C)c1 + bromine atom ([Br]),343

**C#CCNS(=O)(=O)CCN**

bond,radicals formed,bond dissociation enthalpy (kJ/mol)
C-H,[C]#CCNS(=O)(=O)CCN + hydrogen atom ([H]),558
C-C,[C]#C + [CH2]NS(=O)(=O)CCN,498
N-H,C#CC[N]S(=O)(=O)CCN + hydrogen atom ([H]),439
C-H,C#CCNS(=O)(=O)[CH]CN + hydrogen atom ([H]),424
N-H,C#CCNS(=O)(=O)CC[NH] + hydrogen atom ([H]),423
C-H,C#CCNS(=O)(=O)C[CH]N + hydrogen atom ([H]),381
C-C,C#CCNS([CH2])(=O)=O + [CH2]N,368
C-N,C#CCNS(=O)(=O)C[CH2] + amino radical ([NH2]),366
C-H,C#C[CH]NS(=O)(=O)CCN + hydrogen atom ([H]),353
C-S,C#CCN[S](=O)=O + [CH2]CN,327
C-N,C#C[CH2] + [NH]S(=O)(=O)CCN,325
N-S,C#CC[NH] + NCC[S](=O)=O,322